**House of single atoms of F and Li, Li8F8, calculated**

Start (Å):
F (-3.43, 0.05, 0.02); Li (-1.72, -0.01, 0.09); F (-0.22, 0.09, 0.04); Li (1.44, -0.07, 0.02); F (2.88, 0.05, -0.01); Li (3.43, 1.10, 0.02); F (3.47, 2.68, 0.04); Li (3.34, 4.36, -0.00); F (2.44, 5.60, -0.05); Li (1.26, 6.58, 0.01); F (0.10, 7.85, -0.01); Li (-0.90, 7.05, 0.07); F (-2.11, 5.86, -0.02); Li (-3.22, 4.83, 0.04); F (-3.39, 3.20, -0.01); Li (-3.42, 1.63, 0.01)

Relaxed: Li8F8
Energy released: 164 kcal/mol, ±2%

Relaxed positions (Å):
F -3.30 0.34 0.05
Li -1.90 -0.61 0.05
F -0.28 -1.10 0.05
Li 1.39 -0.84 0.04
F 2.90 -0.08 0.03
Li 3.90 1.27 0.01
F 4.44 2.88 -0.01
Li 4.11 4.53 -0.03
F 3.27 6.00 -0.04
Li 1.88 6.96 -0.03
F 0.28 7.49 -0.01
Li -1.39 7.20 0.02
F -2.90 6.43 0.04
Li -3.90 5.08 0.03
F -4.43 3.47 0.02
Li -4.12 1.81 0.03


**Spiral of single atoms of H, O and Si, Si10H8O10**

Start (Å):
Si (-0.40, 0.92, 0.02); O (-1.44, -0.04, -0.06); Si (0.06, -2.14, -0.08); O (1.59, -1.90, 0.08); H (2.52, -0.76, 0.06); Si (2.87, 0.57, 0.08); O (2.43, 2.06, -0.09); H (1.27, 3.12, -0.02); Si (0.03, 3.56, 0.06); O (-1.51, 3.40, -0.04); H (-2.82, 2.80, 0.08); Si (-3.72, 1.64, -0.15); O (-4.24, 0.32, 0.02); H (-4.28, -1.24, 0.04); Si (-3.78, -2.48, -0.00); O (-2.92, -3.91, -0.03); H (-1.61, -4.50, -0.13); Si (-0.22, -4.92, -0.04); O (1.27, -5.04, 0.05); H (2.71, -4.58, -0.04); Si (3.85, -3.65, 0.01); O (4.83, -2.58, 0.04); H (5.47, -1.18, 0.04); Si (5.80, 0.17, -0.04); O (5.61, 1.71, 0.04); H (5.10, 3.09, -0.10); Si (4.19, 4.40, -0.10); O (3.26, 5.51, -0.01)

Relaxed: Si10H8O10
Energy released: 3482 kJ/mol, ±2%

Relaxed positions (Å):
Si (-0.13, -0.70, 0.46); O (-1.25, 0.24, -0.25); Si (1.03, -2.38, -0.56); O (2.32, -2.76, -1.50); H (3.75, 1.87, -2.38); Si (4.06, 0.99, -1.24); O (3.23, 1.58, 0.05); H (0.03, 2.73, 0.79); Si (0.55, 1.91, 1.91); O (0.56, 0.33, 1.53); H (-2.98, 1.29, -1.51); Si (-2.49, -0.13, -1.33); O (-3.84, -0.31, 0.16); H (-3.92, 0.48, 0.70); Si (-4.64, -1.75, 0.69); O (-4.14, -2.73, -0.48); H (-3.53, -2.38, -1.16); Si (-0.43, -2.93, 0.91); O (-1.21, -4.03, 1.84); H (-0.74, -4.78, 2.19); Si (3.67, -2.03, -2.11); O (3.48, -0.49, -1.60); H (7.24, 0.60, -1.77); Si (6.31, 0.78, -0.63); O (6.91, 2.06, 0.22); H (6.40, 2.33, 0.99); Si (3.58, 2.18, 1.54); O (2.11, 2.35, 2.21)

Heated to 2200 K, 1.5 ps at each temperature: Si9H6O8 and SiH2O2


**Wheel of single atoms of C and O, C13O14**

Start (Å):
O 4.02 0.02 -0.04
C 3.66 1.32 -0.04
O 2.93 2.50 0.05
C 2.00 3.36 -0.07
O 0.79 3.71 0.06
C -0.57 3.76 0.10
O -1.93 3.43 0.01
C -2.96 2.56 0.06
O -3.62 1.32 0.06
C -3.93 0.10 -0.01
O -3.58 -1.27 -0.05
C -2.90 -2.49 0.08
O -1.96 -3.52 -0.04
C -0.72 -3.87 0.04
O 0.69 -3.90 -0.02
C 2.06 -3.37 -0.06
O 3.02 -2.50 0.07
C 3.53 -1.32 -0.01
O -2.66 0.08 0.03
C -1.19 -0.02 -0.00
O 0.03 -0.00 0.05
C 1.31 -0.08 -0.03
O 2.62 -0.02 0.04
C -0.07 -2.69 0.05
O -0.03 -1.45 -0.03
C -0.01 1.36 0.04
O 0.06 2.60 0.03

Relaxed: 3 CO2 (carbon dioxide), 2 C2O and 6 CO
Energy released: 97.7 eV, ±2%

Heated to 2200 K, 1.5 ps at each temperature: C3O, 3 CO2 and 7 CO


**Wheel of single atoms of H and O, H16O11**

Start (Å):
O (3.09, 0.01, -0.03); O (2.84, 1.02, -0.06); O (2.34, 1.93, 0.09); O (1.42, 2.73, -0.06); H (0.57, 2.98, 0.06); H (-0.47, 2.91, 0.05); H (-1.46, 2.65, 0.06); H (-2.29, 1.81, 0.02); H (-2.83, 1.09, 0.13); H (-3.14, -0.02, 0.01); O (-2.83, -1.05, 0.09); O (-2.36, -1.89, -0.04); H (-1.49, -2.52, -0.12); H (-0.59, -2.92, -0.06); H (0.47, -2.95, -0.00); H (1.58, -2.71, 0.01); H (2.28, -1.96, -0.05); O (2.95, -1.07, -0.05); H (-2.06, -0.02, 0.01); H (-1.06, -0.01, 0.02); O (0.07, 0.06, -0.02); H (1.00, -0.08, -0.00); O (1.94, 0.06, 0.10); O (-0.01, -2.12, 0.06); H (-0.09, -1.13, 0.01); O (-0.13, 0.99, 0.04); H (-0.08, 2.05, -0.12)

Relaxed: HO3, 2 H2O2, H2O (water), O2, HO and 4 H2 (hydrogen)
Energy released: 2076 kcal/mol, ±2%

Relaxed positions (Å):
O (4.01, -1.38, 0.56); O (3.63, 2.41, -0.40); O (2.86, 2.72, 0.48); O (1.31, 3.25, -0.20); H (1.06, 3.79, 0.56); H (-1.08, 4.19, 1.73); H (-0.75, 3.79, 2.26); H (-6.30, -0.29, -0.44); H (-5.76, -0.40, 0.06); H (-3.78, -0.53, -1.47); O (-3.27, -0.84, -0.72); O (-1.94, -0.78, -1.29); H (-1.50, -0.10, -0.75); H (-0.60, -2.16, -1.25); H (0.58, -2.94, -0.63); H (1.47, -5.03, 0.24); H (2.02, -4.56, 0.41); O (3.29, -2.23, -0.01); H (-2.69, 1.05, 1.06); H (-2.02, 1.23, 1.33); O (1.40, 0.06, -0.70); H (2.48, -0.21, 0.61); O (3.18, -0.35, 1.30); O (0.35, -2.31, -1.32); H (1.04, -0.82, -0.99); O (0.21, 0.65, -0.10); H (0.45, 1.59, -0.19)

Heated to 2200 K, 1.5 ps at each temperature: H2O2, H2O (water), 2 O2, 4 HO and 4 H2